Relaxed molecules: calculated positions (nm); atoms in the order of the SMILES, hydrogens last

C[S@@](=O)/C=C/C=N/[SiH3]

Bonds of each atom but hydrogen, with their lengths:
C1: S2 0.1800, H9 0.1089, H10 0.1088, H11 0.1086
S2: C1 0.1800, O3 0.1478, C4 0.1772
O3: S2 0.1478
C4: S2 0.1772, C5 0.1336, H12 0.1084
C5: C4 0.1336, C6 0.1463, H13 0.1084
C6: C5 0.1463, N7 0.1271, H14 0.1100
N7: C6 0.1271, Si8 0.1738
Si8: N7 0.1738, H15 0.1472, H16 0.1472, H17 0.1483

C4=C5 E: S2 and C6 on opposite sides
C6=N7 E: C5 and Si8 on opposite sides

atom x y z
C1 0.1492 0.3075 0.0897
S2 0.0862 0.2636 -0.0731
O3 0.1994 0.2079 -0.1500
C4 -0.0125 0.1274 -0.0172
C5 0.0124 0.0041 -0.0623
C6 -0.0703 -0.1099 -0.0227
N7 -0.0457 -0.2280 -0.0628
Si8 -0.1427 -0.3643 -0.0156
H9 0.0661 0.3346 0.1547
H10 0.2042 0.2224 0.1293
H11 0.2151 0.3927 0.0756
H12 -0.0957 0.1515 0.0480
H13 0.0958 -0.0135 -0.1292
H14 -0.1542 -0.0858 0.0443
H15 -0.1976 -0.4266 -0.1371
H16 -0.0560 -0.4604 0.0546
H17 -0.2537 -0.3232 0.0738

CCCN(C)/C=C/c1ccc(C#N)cc1

Bonds of each atom but hydrogen, with their lengths:
C1: C2 0.1521, H16 0.1089, H17 0.1089, H18 0.1090
C2: C1 0.1521, C3 0.1526, H19 0.1093, H20 0.1092
C3: C2 0.1526, N4 0.1451, H21 0.1092, H22 0.1092
N4: C3 0.1451, C5 0.1442, C6 0.1363
C5: N4 0.1442, H23 0.1088, H24 0.1097, H25 0.1090
C6: N4 0.1363, C7 0.1353, H26 0.1084
C7: C6 0.1353, C8 0.1455, H27 0.1082
C8: C7 0.1455, C9 0.1403, C15 0.1405
C9: C8 0.1403, C10 0.1384, H28 0.1083
C10: C9 0.1384, C11 0.1395, H29 0.1080
C11: C10 0.1395, C12 0.1431, C14 0.1398
C12: C11 0.1431, N13 0.1160
N13: C12 0.1160
C14: C11 0.1398, C15 0.1383, H30 0.1080
C15: C8 0.1405, C14 0.1383, H31 0.1080

C6=C7 E: N4 and C8 on opposite sides

atom x y z
C1 -0.1149 -0.2826 -0.1250
C2 0.0212 -0.3502 -0.1316
C3 0.1368 -0.2510 -0.1409
N4 0.1484 -0.1619 -0.0270
C5 0.1816 -0.2213 0.1001
C6 0.0836 -0.0420 -0.0283
C7 0.0524 0.0337 0.0794
C8 -0.0102 0.1648 0.0719
C9 -0.0603 0.2229 0.1894
C10 -0.1224 0.3466 0.1887
C11 -0.1363 0.4168 0.0689
C12 -0.2002 0.5448 0.0671
N13 -0.2521 0.6485 0.0655
C14 -0.0862 0.3614 -0.0493
C15 -0.0237 0.2380 -0.0473
H16 -0.1950 -0.3563 -0.1210
H17 -0.1233 -0.2190 -0.0370
H18 -0.1315 -0.2200 -0.2127
H19 0.0356 -0.4139 -0.0440
H20 0.0264 -0.4161 -0.2185
H21 0.1250 -0.1889 -0.2300
H22 0.2311 -0.3050 -0.1513
H23 0.2422 -0.3100 0.0830
H24 0.0925 -0.2500 0.1573
H25 0.2392 -0.1507 0.1599
H26 0.0582 -0.0078 -0.1280
H27 0.0716 -0.0040 0.1790
H28 -0.0505 0.1690 0.2828
H29 -0.1603 0.3893 0.2804
H30 -0.0955 0.4162 -0.1419
H31 0.0165 0.1990 -0.1397

FC(F)COCCl

Bonds of each atom but hydrogen, with their lengths:
F1: C2 0.1357
C2: F1 0.1357, F3 0.1354, C4 0.1505, H8 0.1089
F3: C2 0.1354
C4: C2 0.1505, O5 0.1413, H9 0.1093, H10 0.1090
O5: C4 0.1413, C6 0.1373
C6: O5 0.1373, Cl7 0.1805, H11 0.1090, H12 0.1083
Cl7: C6 0.1805

atom x y z
F1 -0.0303 0.0353 0.2750
C2 0.0004 -0.0468 0.1714
F3 -0.0872 -0.1500 0.1740
C4 -0.0141 0.0307 0.0432
O5 0.0344 -0.0522 -0.0605
C6 0.0114 -0.0024 -0.1864
Cl7 0.1114 0.1434 -0.2226
H8 0.1006 -0.0867 0.1862
H9 -0.1195 0.0553 0.0281
H10 0.0442 0.1226 0.0500
H11 -0.0920 0.0291 -0.2002
H12 0.0405 -0.0782 -0.2580

C[S@@](=O)CC(=O)[C@@H](O)C(F)F

Bonds of each atom but hydrogen, with their lengths:
C1: S2 0.1792, H12 0.1089, H13 0.1087, H14 0.1086
S2: C1 0.1792, O3 0.1489, C4 0.1825
O3: S2 0.1489
C4: S2 0.1825, C5 0.1509, H15 0.1089, H16 0.1088
C5: C4 0.1509, O6 0.1211, C7 0.1531
O6: C5 0.1211
C7: C5 0.1531, O8 0.1388, C9 0.1524, H17 0.1094
O8: C7 0.1388, H18 0.0976
C9: C7 0.1524, F10 0.1361, F11 0.1348, H19 0.1089
F10: C9 0.1361
F11: C9 0.1348

C7 [C@@H]: H17, O8, C9 clockwise seen from C5

atom x y z
C1 -0.1257 0.1990 -0.0482
S2 -0.0689 0.0944 -0.1822
O3 0.0796 0.1050 -0.1843
C4 -0.1114 -0.0676 -0.1096
C5 -0.0622 -0.0859 0.0319
O6 -0.1356 -0.0671 0.1264
C7 0.0834 -0.1285 0.0526
O8 0.1609 -0.1239 -0.0625
C9 0.1416 -0.0470 0.1675
F10 0.1509 0.0834 0.1296
F11 0.2661 -0.0899 0.1961
H12 -0.2310 0.1789 -0.0290
H13 -0.0656 0.1810 0.0406
H14 -0.1122 0.3011 -0.0828
H15 -0.0666 -0.1397 -0.1778
H16 -0.2200 -0.0741 -0.1109
H17 0.0805 -0.2324 0.0866
H18 0.1561 -0.0343 -0.1009
H19 0.0803 -0.0522 0.2573